## Enthalpies of isomers (calculated, isolated molecules, 298.15 K)

### C16H23N3O2 (±0.3 kcal/mol)

{"isomer": "N#C[C@H]1C[C@H]2[C@@H](CC[C@@H]2C(=O)N[C@H]2CCNCO2)[C@H]2C[C@H]21", "delta_h_relative_to_the_lowest_isomer_listed_kcal_per_mol": 0.0}
{"isomer": "N#C[C@H]1C[C@H]2[C@H](CC[C@H]2C(=O)N[C@H]2CCNCO2)[C@H]2C[C@H]21", "delta_h_relative_to_the_lowest_isomer_listed_kcal_per_mol": 0.1}
{"isomer": "N#C[C@H]1C[C@H]2[C@@H](CC[C@H]2C(=O)N[C@H]2CCNCO2)[C@H]2C[C@H]21", "delta_h_relative_to_the_lowest_isomer_listed_kcal_per_mol": 3.4}

### C8H12O2 (±0.5 kcal/mol)

{"isomer": "CC#CCC(=O)OC(C)C", "delta_h_relative_to_the_lowest_isomer_listed_kcal_per_mol": 0.0}
{"isomer": "CC#CCC(=O)CCOC", "delta_h_relative_to_the_lowest_isomer_listed_kcal_per_mol": 24.9}

### C12H13NO2S (±0.3 kcal/mol)

{"isomer": "CS(=O)(=O)[C@@H]1C=C[C@@H](c2ccncc2)C=C1", "delta_h_relative_to_the_lowest_isomer_listed_kcal_per_mol": 0.0}
{"isomer": "CS(=O)(=O)[C@@H]1C=C[C@H](c2ccncc2)C=C1", "delta_h_relative_to_the_lowest_isomer_listed_kcal_per_mol": 0.2}

### C13H12N2O3 (±0.3 kcal/mol)

{"isomer": "CC(=O)N[C@H]1COC(=O)[C@@H]1c1ccc(C#N)cc1", "delta_h_relative_to_the_lowest_isomer_listed_kcal_per_mol": 0.0}
{"isomer": "CC(=O)N[C@H]1COC(=O)[C@H]1c1ccc(C#N)cc1", "delta_h_relative_to_the_lowest_isomer_listed_kcal_per_mol": 0.4}

### C8H7N7O (±0.3 kcal/mol)

{"isomer": "NC(=O)c1cncc(/C=N/c2cn[nH]n2)n1", "delta_h_relative_to_the_lowest_isomer_listed_kcal_per_mol": 0.0}
{"isomer": "NC(=O)c1cncc(/C=N\\c2cn[nH]n2)n1", "delta_h_relative_to_the_lowest_isomer_listed_kcal_per_mol": 6.3}

### C5H10N2O (±0.18 kcal/mol)

{"isomer": "C=CC/C(CN)=N\\O", "delta_h_relative_to_the_lowest_isomer_listed_kcal_per_mol": 0.0}
{"isomer": "C=CC/C(CN)=N/O", "delta_h_relative_to_the_lowest_isomer_listed_kcal_per_mol": 0.4}